**Geometry and vibrations of C=C(CN)[C@H]1CCO[C@](N)(C/C=N\O)C1, C10H19N3O2 (computed, isolated molecules, Å, at the energy minimum)**

Harmonic vibrations (cm^-1): 47, 48, 66, 99, 103, 144, 174, 218, 220, 265, 272, 299, 336, 351, 370, 390, 416, 439, 449, 457, 483, 505, 522, 568, 636, 669, 701, 715, 746, 808, 834, 844, 866, 895, 900, 903, 909, 925, 930, 960, 976, 984, 1018, 1062, 1089, 1097, 1106, 1134, 1138, 1169, 1197, 1220, 1246, 1258, 1278, 1297, 1315, 1332, 1346, 1364, 1367, 1381, 1385, 1392, 1392, 1416, 1433, 1455, 1474, 1478, 1494, 1508, 1517, 1663, 1668, 1684, 1711, 3014, 3021, 3046, 3051, 3052, 3064, 3093, 3095, 3105, 3114, 3146, 3150, 3198, 3233, 3501, 3502, 3590, 3592, 3848
Zero-point energy: 783 kJ/mol
Entropy at 298.15 K (vibrations below 60 cm^-1 counted as 60): 513.2 J/(mol K)
Rotational constants (GHz): 0.870, 0.423, 0.348

34
C=C(CN)[C@H]1CCO[C@](N)(C/C=N\O)C1 C10H19N3O2
C 0.1274 -1.1674 2.8676
C 0.7104 -0.4138 1.9295
C 1.3164 0.9182 2.3208
N 2.7294 1.0963 1.9955
C 0.8655 -0.8287 0.4793
C 0.1617 -2.1291 0.0899
C -1.3353 -1.9272 -0.0721
O -1.6225 -0.9175 -1.0272
C -1.0732 0.3689 -0.6973
N -1.6647 0.9701 0.4725
C -1.4292 1.2468 -1.8978
C -0.9840 0.6582 -3.1967
N 0.0070 1.0259 -3.9128
O 0.7068 2.0983 -3.3262
C 0.4407 0.2538 -0.5285
H 0.0957 -0.8304 3.8955
H -0.3260 -2.1246 2.6560
H 1.1973 1.0482 3.3964
H 0.7628 1.7290 1.8456
H 2.8694 1.1314 0.9948
H 3.2708 0.3152 2.3426
H 1.9404 -0.9762 0.3338
H 0.5625 -2.4607 -0.8700
H 0.3588 -2.9211 0.8131
H -1.8092 -2.8304 -0.4506
H -1.8034 -1.6802 0.8857
H -1.4297 0.4672 1.3180
H -2.6726 0.9842 0.3827
H -2.5170 1.3420 -1.9184
H -0.9957 2.2313 -1.7516
H -1.5270 -0.1801 -3.6109
H 1.3753 2.2815 -3.9892
H 0.8359 1.2351 -0.2692
H 0.8551 -0.0142 -1.5010